Conformers of C=C[C@H](N/C=C\CC(=O)O)NC(C)=O, computed (isolated molecules, atoms numbered as in the SMILES, hydrogens last, machine-learned potential, ±0.1 kcal/mol)

| conformer | shape | energy above the lowest (kcal/mol) |
| --- | --- | --- |
| 1 | C1-C2-C3-N4 145°; C2-C3-N4-C5 -70°; C3-N4-C5-C6 -129°; C5-C6-C7-C8 118°; C6-C7-C8-O9 -12°; hydrogen bond N4-H···O14 2.29 Å | 0.00 |
| 2 | C1-C2-C3-N4 -14°; C2-C3-N4-C5 -75°; C3-N4-C5-C6 -134°; C5-C6-C7-C8 159°; C6-C7-C8-O9 -3° | 1.01 |
| 3 | C1-C2-C3-N4 9°; C2-C3-N4-C5 77°; C3-N4-C5-C6 168°; C5-C6-C7-C8 -71°; C6-C7-C8-O9 86°; hydrogen bond N4-H···O9 2.07 Å | 1.91 |
| 4 | C1-C2-C3-N4 -130°; C2-C3-N4-C5 166°; C3-N4-C5-C6 -160°; C5-C6-C7-C8 -174°; C6-C7-C8-O9 -3° | 3.79 |
| 5 | C1-C2-C3-N4 0°; C2-C3-N4-C5 -70°; C3-N4-C5-C6 168°; C5-C6-C7-C8 -85°; C6-C7-C8-O9 -101° | 4.80 |